Computed proton affinities (gas phase, 298.15 K, from a machine-learned potential, ±0.6 kcal/mol)

**CC(C)c1cc(C2CC2)oc1S(C)(=O)=O**

{"ion_formed": "CC(C)c1cc(C2CC2)oc1S(C)(=O)=[OH+]", "atom": "O", "proton_affinity_kcal_per_mol": 203.1}

**CC(C)C1CCC(O)CC1**

{"ion_formed": "CC(C)C1CCC([OH2+])CC1", "atom": "O", "proton_affinity_kcal_per_mol": 194.6}